## Proton affinities (calculated, gas phase, 298.15 K, machine-learned potential, ±0.5 kcal/mol)

### O=CC1CCC(F)C1

ion formed	atom	proton affinity (kcal/mol)
[OH+]=CC1CCC(F)C1	O	197.8

### CC(C)C1CNC1=O

ion formed	atom	proton affinity (kcal/mol)
CC(C)C1CNC1=[OH+]	O	209.6

### CS(=O)(=O)CC1CCC1

ion formed	atom	proton affinity (kcal/mol)
CS(=O)(=[OH+])CC1CCC1	O	197.5

### NCC(=O)C=CC(=O)O

ion formed	atom	proton affinity (kcal/mol)
[NH3+]CC(=O)C=CC(=O)O	N	220.9
NCC(=[OH+])C=CC(=O)O	O	208.0

### O=CCOC(=O)CCO

ion formed	atom	proton affinity (kcal/mol)
O=CCOC(=[OH+])CCO	O	206.5
O=CCOC(=O)CC[OH2+]	O	202.6